One bond to hydrogen stretched or pressed: calculated positions (Å) and forces (eV/Å, ±0.009); atoms in the order of the SMILES, hydrogens last

molecule                         bond     relaxed length (Å)  length (Å)  force on H, away from its neighbour (eV/Å)  energy above the relaxed shape (eV)
CO/C(CF)=N/Cc1ccc(C(F)(F)F)cc1   C4–H21   1.09                1.19        -2.70                                       0.16
C=CC/C=C\c1cccc(C(F)(F)F)c1      C9–H25   1.08                0.95        6.78                                        0.39
COC(=O)CC(=O)OC                  C1–H12   1.09                0.96        6.50                                        0.37
F[SiH2]OCBr                      Si2–H7   1.46                1.61        -2.09                                       0.17
CC(=O)C[C@H](CN)C(C)(C)C         C5–H17   1.10                1.32        -3.79                                       0.51
C[Si](C)(C)COC(=O)/C=C/S         C3–H15   1.09                1.00        3.73                                        0.15
C=C(CO/C=C/C(F)(F)F)c1ccc(C)cc1  C15–H28  1.09                1.01        3.69                                        0.15

**CO/C(CF)=N/Cc1ccc(C(F)(F)F)cc1**

{"atoms": ["C", "O", "C", "C", "F", "N", "C", "C", "C", "C", "C", "C", "F", "F", "F", "C", "C", "H", "H", "H", "H", "H", "H", "H", "H", "H", "H", "H"],
 "positions": [[-2.52, 1.4, -2.77], [-1.31, 2.09, -3.07], [-0.21, 1.61, -2.46], [0.98, 2.47, -2.8], [2.03, 1.68, -3.23], [-0.26, 0.59, -1.72], [0.95, 0.15, -1.04], [0.64, -0.47, 0.3], [-0.64, -0.87, 0.65], [-0.88, -1.46, 1.89], [0.17, -1.65, 2.78], [-0.06, -2.27, 4.13], [0.29, -1.43, 5.12], [0.68, -3.37, 4.29], [-1.33, -2.61, 4.32], [1.46, -1.25, 2.44], [1.69, -0.67, 1.2], [-3.3, 1.93, -3.32], [-2.46, 0.36, -3.1], [-2.72, 1.42, -1.7], [0.69, 3.23, -3.67], [1.31, 3.02, -1.92], [1.68, 0.96, -0.89], [1.45, -0.59, -1.67], [-1.45, -0.72, -0.05], [-1.88, -1.77, 2.16], [2.27, -1.39, 3.13], [2.69, -0.35, 0.94]],
 "forces": [[0.0, 0.0, 0.0], [-0.02, -0.03, 0.02], [-0.07, 0.08, -0.12], [-0.49, 1.51, -1.84], [-0.09, 0.07, 0.01], [0.02, 0.02, -0.01], [0.01, 0.03, 0.01], [-0.03, -0.01, 0.0], [-0.01, -0.01, 0.02], [0.01, 0.01, -0.04], [0.03, 0.0, 0.02], [-0.02, 0.01, -0.01], [0.01, 0.0, 0.0], [0.0, 0.0, 0.0], [0.0, -0.01, 0.0], [-0.02, 0.0, -0.02], [0.01, -0.01, 0.04], [0.01, 0.0, 0.0], [0.0, 0.0, 0.0], [-0.01, 0.0, 0.0], [0.63, -1.71, 1.99], [-0.01, 0.06, -0.07], [0.0, -0.01, 0.0], [0.01, -0.02, -0.01], [0.0, 0.0, 0.0], [-0.01, 0.0, 0.0], [0.01, 0.0, 0.0], [0.01, 0.0, 0.0]]}

**C=CC/C=C\c1cccc(C(F)(F)F)c1**

{"atoms": ["C", "C", "C", "C", "C", "C", "C", "C", "C", "C", "C", "F", "F", "F", "C", "H", "H", "H", "H", "H", "H", "H", "H", "H", "H", "H"],
 "positions": [[0.87, -2.26, -2.26], [1.4, -1.04, -2.42], [2.05, -0.23, -1.34], [2.26, -0.96, -0.05], [1.53, -0.84, 1.07], [0.34, -0.01, 1.27], [0.14, 0.62, 2.51], [-0.98, 1.41, 2.73], [-1.92, 1.6, 1.73], [-1.74, 0.96, 0.51], [-2.73, 1.13, -0.6], [-3.87, 1.7, -0.19], [-3.05, -0.03, -1.17], [-2.24, 1.92, -1.58], [-0.63, 0.15, 0.28], [0.42, -2.78, -3.09], [0.89, -2.76, -1.3], [1.36, -0.58, -3.4], [3.02, 0.11, -1.7], [1.46, 0.68, -1.17], [3.11, -1.63, -0.02], [1.87, -1.39, 1.95], [0.87, 0.48, 3.29], [-1.11, 1.9, 3.69], [-2.69, 2.14, 1.88], [-0.53, -0.37, -0.66]],
 "forces": [[0.0, 0.01, 0.01], [0.01, -0.01, 0.02], [-0.03, -0.02, 0.01], [0.03, 0.0, -0.01], [-0.02, 0.01, 0.0], [-0.01, 0.0, -0.01], [0.0, 0.02, 0.04], [0.08, -0.08, -0.08], [5.28, -3.75, -1.02], [0.11, -0.08, -0.01], [0.02, -0.02, 0.03], [-0.01, 0.01, 0.04], [0.0, 0.0, 0.0], [0.01, 0.01, -0.04], [-0.01, 0.02, 0.0], [-0.01, -0.01, -0.01], [0.0, 0.01, 0.0], [0.0, 0.0, -0.02], [0.02, 0.01, 0.0], [0.0, -0.01, 0.0], [-0.01, 0.01, 0.0], [0.01, 0.0, 0.01], [0.0, 0.0, -0.01], [-0.01, 0.01, 0.0], [-5.46, 3.88, 1.06], [0.01, -0.01, -0.01]]}

**COC(=O)CC(=O)OC**

{"atoms": ["C", "O", "C", "O", "C", "C", "O", "O", "C", "H", "H", "H", "H", "H", "H", "H", "H"],
 "positions": [[3.05, -0.34, 1.01], [1.96, -0.4, 0.09], [0.91, -1.11, 0.52], [0.88, -1.72, 1.56], [-0.23, -1.03, -0.45], [-1.02, 0.24, -0.23], [-0.81, 1.05, 0.62], [-2.01, 0.33, -1.13], [-2.83, 1.51, -0.99], [2.74, 0.14, 1.93], [3.82, 0.23, 0.51], [3.36, -1.23, 1.21], [0.13, -1.04, -1.48], [-0.89, -1.88, -0.3], [-2.22, 2.4, -1.09], [-3.31, 1.51, -0.01], [-3.56, 1.45, -1.78]],
 "forces": [[-1.97, 5.76, -1.23], [-0.11, 0.02, -0.07], [0.06, 0.03, -0.02], [0.01, -0.01, 0.01], [-0.03, 0.0, 0.01], [0.02, 0.0, -0.01], [0.01, 0.01, 0.01], [-0.03, 0.01, -0.01], [-0.02, -0.03, -0.02], [-0.02, 0.11, -0.02], [-0.04, 0.09, 0.01], [2.08, -6.01, 1.32], [0.0, 0.0, 0.0], [0.0, 0.0, 0.0], [0.01, 0.01, 0.0], [0.0, 0.0, 0.0], [0.02, 0.0, 0.01]]}

**F[SiH2]OCBr**

{"atoms": ["F", "Si", "O", "C", "Br", "H", "H", "H", "H"],
 "positions": [[0.3, -0.61, 1.98], [-0.69, 0.3, 1.13], [0.09, 0.77, -0.23], [0.78, -0.05, -1.1], [-0.37, -1.37, -1.98], [-1.88, -0.5, 0.85], [-0.99, 1.66, 1.93], [1.19, 0.56, -1.91], [1.55, -0.63, -0.61]],
 "forces": [[-0.04, 0.05, -0.02], [-0.3, 1.68, 0.96], [-0.07, 0.03, 0.09], [0.01, -0.02, -0.03], [0.0, 0.0, 0.0], [0.0, 0.04, 0.02], [0.39, -1.77, -1.04], [0.0, 0.0, 0.01], [0.01, -0.01, 0.01]]}

**CC(=O)C[C@H](CN)C(C)(C)C**

{"atoms": ["C", "C", "O", "C", "C", "C", "N", "C", "C", "C", "C", "H", "H", "H", "H", "H", "H", "H", "H", "H", "H", "H", "H", "H", "H", "H", "H", "H", "H", "H"],
 "positions": [[-1.04, -1.71, 3.06], [-0.84, -0.47, 2.24], [-1.36, 0.59, 2.53], [0.1, -0.6, 1.05], [-0.25, 0.33, -0.11], [-1.39, -0.29, -0.91], [-2.45, -0.78, -0.02], [0.97, 0.72, -0.97], [1.9, 1.62, -0.16], [1.75, -0.51, -1.45], [0.52, 1.52, -2.2], [-1.6, -1.48, 3.96], [-1.58, -2.44, 2.46], [-0.08, -2.15, 3.32], [1.1, -0.37, 1.45], [0.13, -1.64, 0.73], [-0.7, 1.45, 0.43], [-1.76, 0.43, -1.64], [-1.02, -1.15, -1.47], [-3.18, -1.21, -0.56], [-2.86, 0.0, 0.48], [1.38, 2.52, 0.17], [2.3, 1.11, 0.72], [2.75, 1.93, -0.77], [2.59, -0.2, -2.08], [1.13, -1.18, -2.04], [2.16, -1.07, -0.61], [-0.11, 2.36, -1.91], [-0.04, 0.91, -2.91], [1.39, 1.92, -2.72]],
 "forces": [[0.0, 0.01, 0.02], [-0.06, 0.08, 0.04], [0.01, -0.08, 0.07], [-0.06, 0.25, 0.01], [-1.04, 2.63, 1.21], [-0.07, 0.22, 0.14], [-0.02, -0.03, -0.01], [-0.12, 0.25, 0.11], [0.05, -0.03, -0.03], [-0.02, -0.04, 0.01], [0.02, 0.0, 0.0], [0.0, 0.0, 0.0], [-0.01, -0.01, -0.02], [0.01, -0.01, 0.0], [0.01, 0.01, -0.01], [-0.03, 0.01, -0.03], [1.28, -3.23, -1.51], [0.01, 0.0, -0.02], [0.05, -0.02, 0.01], [0.01, 0.0, 0.0], [0.02, 0.01, -0.01], [-0.02, 0.0, 0.0], [-0.01, 0.01, -0.01], [0.01, -0.01, 0.0], [-0.01, 0.01, 0.01], [0.0, 0.0, 0.0], [0.01, -0.01, 0.0], [0.0, -0.01, 0.01], [0.0, 0.0, -0.01], [0.0, -0.01, 0.0]]}

**C[Si](C)(C)COC(=O)/C=C/S**

{"atoms": ["C", "Si", "C", "C", "C", "O", "C", "O", "C", "C", "S", "H", "H", "H", "H", "H", "H", "H", "H", "H", "H", "H", "H", "H", "H"],
 "positions": [[1.99, -0.16, 1.75], [1.3, 0.97, 0.44], [2.07, 2.67, 0.55], [1.55, 0.23, -1.25], [-0.55, 1.18, 0.77], [-1.24, -0.1, 0.71], [-1.76, -0.43, -0.48], [-1.72, 0.28, -1.46], [-2.38, -1.76, -0.41], [-2.93, -2.29, -1.51], [-3.7, -3.83, -1.68], [1.48, -1.12, 1.74], [3.06, -0.35, 1.59], [1.88, 0.27, 2.75], [1.92, 3.08, 1.45], [1.65, 3.34, -0.2], [3.15, 2.62, 0.39], [1.12, 0.85, -2.03], [1.09, -0.76, -1.32], [2.62, 0.11, -1.46], [-0.73, 1.54, 1.79], [-1.02, 1.87, 0.07], [-2.37, -2.28, 0.54], [-2.9, -1.72, -2.43], [-3.56, -4.22, -0.4]],
 "forces": [[0.01, 0.01, 0.02], [0.02, -0.01, -0.07], [0.5, -1.4, -3.18], [0.01, -0.03, 0.03], [-0.02, 0.01, 0.04], [0.01, 0.01, 0.0], [0.0, 0.01, -0.02], [0.0, -0.01, 0.01], [-0.02, -0.03, -0.02], [0.01, 0.02, 0.01], [0.0, 0.01, 0.0], [0.0, 0.0, 0.0], [-0.01, 0.0, 0.0], [0.0, -0.01, -0.02], [-0.56, 1.51, 3.36], [0.02, -0.05, -0.06], [0.02, -0.04, -0.07], [-0.01, 0.01, -0.01], [0.0, 0.0, -0.01], [0.0, 0.01, 0.0], [0.0, 0.0, -0.02], [0.0, -0.01, -0.01], [0.0, 0.0, -0.01], [0.0, -0.01, 0.02], [0.0, 0.0, 0.0]]}

**C=C(CO/C=C/C(F)(F)F)c1ccc(C)cc1**

{"atoms": ["C", "C", "C", "O", "C", "C", "C", "F", "F", "F", "C", "C", "C", "C", "C", "C", "C", "H", "H", "H", "H", "H", "H", "H", "H", "H", "H", "H", "H", "H"],
 "positions": [[-1.32, -2.38, -0.54], [-1.3, -1.05, -0.37], [-2.4, -0.39, 0.41], [-1.95, 0.66, 1.26], [-1.21, 0.32, 2.33], [-0.87, -0.91, 2.73], [-0.07, -1.11, 3.96], [1.09, -1.75, 3.69], [0.26, 0.04, 4.57], [-0.72, -1.87, 4.86], [-0.26, -0.2, -0.98], [1.04, -0.66, -1.13], [2.02, 0.13, -1.73], [1.72, 1.41, -2.19], [2.78, 2.28, -2.81], [0.42, 1.88, -2.02], [-0.56, 1.1, -1.42], [-2.07, -2.99, -0.05], [-0.61, -2.88, -1.18], [-2.94, -1.13, 1.0], [-3.1, 0.1, -0.26], [-0.92, 1.2, 2.89], [-1.12, -1.81, 2.19], [1.31, -1.64, -0.76], [3.02, -0.25, -1.84], [3.64, 1.69, -3.12], [3.12, 3.04, -2.11], [2.42, 2.76, -3.62], [0.16, 2.88, -2.37], [-1.55, 1.5, -1.3]],
 "forces": [[0.0, 0.0, 0.0], [-0.01, 0.0, 0.01], [0.01, 0.0, -0.03], [0.0, 0.01, 0.0], [0.0, -0.01, 0.0], [0.02, 0.04, 0.03], [0.02, 0.0, -0.03], [-0.02, 0.02, 0.01], [-0.01, -0.01, -0.01], [0.0, -0.01, 0.01], [0.0, 0.02, 0.0], [0.03, 0.0, -0.02], [-0.05, 0.01, 0.02], [0.03, -0.07, 0.07], [1.26, -1.63, 2.79], [0.03, -0.02, -0.02], [0.0, 0.01, 0.0], [-0.01, 0.0, 0.0], [0.0, 0.0, 0.0], [-0.01, 0.0, 0.01], [0.01, 0.0, 0.01], [0.0, 0.0, 0.0], [0.0, -0.02, -0.01], [0.0, -0.01, 0.01], [0.01, 0.0, 0.0], [0.02, -0.03, 0.06], [0.02, -0.05, 0.06], [-1.33, 1.75, -2.97], [-0.01, 0.02, 0.0], [0.0, 0.0, 0.0]]}